Computed deprotonation enthalpies (isolated molecules, 298.15 K, ±2 kJ/mol):

**CC(=O)NCS(=O)(=O)NC[N+](=O)[O-]**

ion formed: atom | deprotonation enthalpy (kJ/mol)
CC(=O)NCS(=O)(=O)[N-]C[N+](=O)[O-]: N | 1356
CC(=O)NCS(=O)(=O)N[CH-][N+](=O)[O-]: C | 1369
CC(=O)[N-]CS(=O)(=O)NC[N+](=O)[O-]: N | 1390
[CH2-]C(=O)NCS(=O)(=O)NC[N+](=O)[O-]: C | 1462
CC(=O)N[CH-]S(=O)(=O)NC[N+](=O)[O-]: C | 1469

**C=CC(OC#N)S(C)(=O)=O**

C=C[C-](OC#N)S(C)(=O)=O: C | 1416
C=CC(OC#N)S([CH2-])(=O)=O: C | 1461

**NNC(Cl)(OC1(CCO)CCCCCSC1)c1nccc(N)n1**

[NH-]c1ccnc(C(Cl)(NN)OC2(CCO)CCCCCSC2)n1: N | 1428

**O=C(CS)NO**

O=C(C[S-])NO: S | 1403
O=C(CS)[N-]O: N | 1408
O=C(CS)N[O-]: O | 1453
O=C([CH-]S)NO: C | 1473